# Reaction energies, computed (gas phase, 298.15 K, from a machine-learned potential, ±0.6 kcal/mol)

{"reaction": "N#CC1CCC(Cl)CC1 = N#CC1CC=CCC1 + Cl (hydrogen chloride)", "type": "loss of hydrogen chloride", "reaction_enthalpy_kcal_per_mol": 16.5}
{"reaction": "N#CC1CCC(N)CC1 + O (water) = NC(=O)C1CCC(N)CC1", "type": "addition of water to the C≡N bond", "reaction_enthalpy_kcal_per_mol": -16.5}
{"reaction": "N#CC1CCC(c2ccc(C(F)(F)F)cc2)CC1 + C (methane) = C#N (hydrogen cyanide) + CC1CCC(c2ccc(C(F)(F)F)cc2)CC1", "type": "exchange of groups with methane", "reaction_enthalpy_kcal_per_mol": 9.4}